## Geometry and vibrations, computed (gas phase, Å, at the energy minimum)

### CN(C)[C@@]12SC[C@@](N)(S(N)(=O)=O)[C@H]1SCC[C@@H]2N, C9H20N4O2S3

Vibrational wavenumbers, cm⁻¹: 72, 82, 109, 125, 145, 158, 177, 185, 209, 223, 225, 235, 244, 264, 264, 287, 306, 317, 335, 345, 353, 368, 370, 390, 408, 422, 434, 463, 512, 517, 541, 552, 569, 621, 647, 676, 684, 728, 752, 808, 844, 864, 880, 896, 906, 922, 935, 958, 970, 1008, 1046, 1053, 1077, 1084, 1097, 1104, 1117, 1120, 1130, 1181, 1186, 1193, 1229, 1237, 1245, 1276, 1286, 1302, 1323, 1333, 1337, 1367, 1385, 1394, 1410, 1441, 1444, 1464, 1470, 1476, 1477, 1509, 1510, 1524, 1532, 1572, 1644, 1674, 2963, 2971, 3024, 3044, 3061, 3081, 3089, 3091, 3095, 3109, 3124, 3133, 3150, 3189, 3488, 3490, 3516, 3578, 3582, 3640
Zero-point energy: 198.7 kcal/mol
Entropy at 298.15 K (vibrations below 60 cm^-1 counted as 60): 566.3 J/(mol K)
Rotational constants (GHz): 0.521, 0.296, 0.272

38
C9H20N4O2S3
C -1.084 3.041 -0.138
N -0.370 1.826 -0.506
C -0.658 1.510 -1.895
C -0.527 0.737 0.433
S -2.262 0.065 0.511
C -1.917 -1.173 -0.769
C -0.502 -1.690 -0.492
N -0.593 -2.766 0.471
S 0.163 -2.365 -2.053
N 1.539 -3.109 -1.556
O -0.725 -3.419 -2.446
O 0.464 -1.301 -2.961
C 0.317 -0.537 0.142
S 1.969 -0.071 -0.438
C 2.402 0.631 1.186
C 1.423 1.695 1.687
C -0.039 1.234 1.819
N -0.126 0.175 2.825
H -2.152 2.857 0.041
H -0.654 3.516 0.740
H -0.996 3.742 -0.965
H -1.735 1.383 -2.076
H -0.309 2.338 -2.510
H -0.128 0.620 -2.210
H -2.638 -1.982 -0.679
H -2.000 -0.731 -1.758
H -1.109 -3.541 0.070
H 0.334 -3.105 0.699
H 2.353 -2.514 -1.634
H 1.634 -4.008 -2.006
H 0.510 -0.929 1.137
H 2.471 -0.189 1.899
H 3.392 1.068 1.067
H 1.764 2.013 2.677
H 1.462 2.560 1.028
H -0.643 2.096 2.106
H -1.048 -0.245 2.811
H 0.017 0.570 3.745

### CN(C)[C@@]12SC[C@@](N)(S(N)(=O)=O)[C@H]1SCC[C@H]2N, C9H20N4O2S3

Vibrational wavenumbers, cm⁻¹: 42, 67, 70, 115, 125, 154, 191, 205, 220, 231, 244, 249, 258, 274, 288, 293, 303, 313, 320, 325, 338, 350, 362, 384, 403, 430, 446, 450, 488, 510, 520, 569, 582, 639, 652, 704, 716, 745, 754, 796, 845, 872, 892, 903, 916, 921, 947, 974, 997, 1024, 1043, 1064, 1068, 1087, 1115, 1120, 1139, 1143, 1169, 1187, 1191, 1196, 1213, 1217, 1232, 1279, 1286, 1297, 1314, 1324, 1342, 1346, 1365, 1368, 1404, 1407, 1440, 1468, 1472, 1482, 1488, 1495, 1509, 1521, 1532, 1545, 1660, 1662, 2960, 3000, 3014, 3018, 3021, 3036, 3072, 3080, 3087, 3109, 3133, 3152, 3154, 3192, 3310, 3480, 3482, 3566, 3567, 3595
Zero-point energy: 198.2 kcal/mol
Entropy at 298.15 K (vibrations below 60 cm^-1 counted as 60): 571.5 J/(mol K)
Rotational constants (GHz): 0.502, 0.320, 0.281

38
C9H20N4O2S3
C -2.566 -0.887 -0.305
N -1.386 -0.189 0.221
C -1.586 -0.048 1.666
C -0.070 -0.648 -0.269
S -0.125 -0.745 -2.115
C 0.619 0.893 -2.433
C 0.996 1.528 -1.089
N 2.294 2.164 -1.169
S -0.190 2.852 -0.636
N -1.632 2.286 -1.142
O -0.109 3.005 0.788
O 0.107 3.980 -1.471
C 1.091 0.357 -0.108
S 1.626 0.742 1.580
C 2.152 -0.960 1.897
C 1.016 -1.955 1.697
C 0.474 -2.006 0.264
N -0.553 -3.039 0.198
H -2.734 -1.845 0.188
H -2.481 -1.035 -1.377
H -3.433 -0.248 -0.121
H -0.765 0.484 2.128
H -1.736 -1.016 2.155
H -2.494 0.539 1.810
H 1.535 0.749 -3.000
H -0.082 1.504 -2.994
H 2.229 3.013 -1.720
H 2.610 2.422 -0.241
H -1.893 1.482 -0.563
H -2.306 3.036 -1.210
H 1.953 -0.179 -0.518
H 2.500 -0.982 2.929
H 2.999 -1.199 1.249
H 1.395 -2.956 1.925
H 0.213 -1.752 2.402
H 1.330 -2.233 -0.386
H -0.831 -3.198 -0.764
H -0.171 -3.915 0.532

### CN(C)[C@@]12SCC[C@@]1(NC(=O)[C@@H]1CC[C@@H]3CCCC[C@@H]31)CC[C@@H]2Cl, C19H31ClN2OS

Vibrational wavenumbers, cm⁻¹: 22, 28, 48, 66, 97, 107, 119, 123, 130, 146, 157, 179, 185, 213, 227, 238, 258, 274, 299, 307, 320, 341, 343, 357, 366, 386, 401, 416, 430, 447, 468, 477, 494, 506, 521, 583, 599, 610, 618, 639, 651, 717, 759, 774, 792, 798, 812, 815, 839, 844, 870, 875, 884, 908, 912, 927, 938, 957, 963, 977, 991, 1003, 1012, 1023, 1038, 1046, 1054, 1062, 1064, 1067, 1083, 1097, 1100, 1115, 1119, 1130, 1138, 1159, 1164, 1178, 1182, 1203, 1207, 1212, 1233, 1239, 1252, 1263, 1268, 1275, 1281, 1283, 1287, 1292, 1293, 1304, 1311, 1318, 1324, 1329, 1340, 1350, 1351, 1356, 1372, 1377, 1388, 1402, 1404, 1410, 1442, 1472, 1484, 1486, 1488, 1491, 1493, 1495, 1500, 1501, 1507, 1510, 1514, 1523, 1527, 1538, 1541, 1726, 2973, 3000, 3008, 3010, 3016, 3024, 3029, 3030, 3035, 3056, 3063, 3070, 3072, 3072, 3074, 3080, 3082, 3089, 3093, 3096, 3096, 3100, 3123, 3124, 3130, 3135, 3145, 3158, 3184, 3189, 3598
Zero-point energy: 305.2 kcal/mol
Entropy at 298.15 K (vibrations below 60 cm^-1 counted as 60): 653.3 J/(mol K)
Rotational constants (GHz): 0.411, 0.130, 0.123

55
C19H31ClN2OS
C -0.203 3.858 3.682
N 0.576 3.481 2.502
C 0.471 4.573 1.547
C 0.243 2.115 2.070
S -1.547 1.849 1.781
C -1.396 2.105 -0.041
C 0.087 2.318 -0.412
C 0.871 1.673 0.722
N 0.622 0.229 0.597
C 1.114 -0.532 -0.413
O 1.856 -0.094 -1.282
C 0.616 -1.964 -0.382
C 1.491 -2.948 -1.173
C 0.521 -4.005 -1.746
C -0.868 -3.640 -1.195
C -2.052 -4.093 -2.043
C -2.187 -3.297 -3.338
C -2.215 -1.800 -3.049
C -0.946 -1.371 -2.322
C -0.789 -2.119 -0.998
C 2.358 1.840 1.017
C 2.469 1.161 2.402
C 1.081 1.289 3.091
Cl 0.387 -0.287 3.607
H 0.277 4.711 4.158
H -1.231 4.127 3.417
H -0.254 3.045 4.402
H 1.217 4.490 0.763
H -0.529 4.657 1.102
H 0.670 5.496 2.091
H -1.796 1.214 -0.518
H -2.011 2.956 -0.324
H 0.324 1.812 -1.345
H 0.307 3.370 -0.539
H -0.039 -0.197 1.225
H 0.554 -2.280 0.663
H 2.253 -3.390 -0.533
H 2.009 -2.407 -1.962
H 0.798 -5.020 -1.463
H 0.521 -3.970 -2.835
H -0.961 -4.090 -0.201
H -2.969 -3.966 -1.461
H -1.964 -5.161 -2.257
H -3.093 -3.602 -3.864
H -1.349 -3.515 -4.005
H -2.326 -1.236 -3.976
H -3.087 -1.569 -2.429
H -0.953 -0.294 -2.139
H -0.079 -1.560 -2.960
H -1.565 -1.775 -0.307
H 2.626 2.892 1.076
H 2.972 1.353 0.265
H 3.234 1.624 3.021
H 2.719 0.109 2.291
H 1.166 1.834 4.018

### CN(C)[C@@]12SCC[C@@]1(NC(=O)[C@@H]1CC[C@@H]3CCCC[C@H]31)CC[C@H]2Cl, C19H31ClN2OS

Vibrational wavenumbers, cm⁻¹: 20, 28, 36, 64, 77, 85, 112, 133, 143, 156, 167, 186, 195, 214, 237, 248, 272, 283, 289, 309, 312, 320, 328, 342, 363, 366, 380, 415, 422, 439, 461, 478, 487, 489, 527, 564, 591, 596, 614, 635, 655, 714, 743, 760, 781, 806, 815, 827, 855, 859, 873, 885, 893, 911, 922, 944, 949, 950, 960, 962, 986, 1002, 1008, 1016, 1042, 1046, 1069, 1078, 1079, 1085, 1087, 1100, 1110, 1126, 1133, 1137, 1139, 1151, 1170, 1171, 1182, 1195, 1212, 1218, 1225, 1233, 1239, 1259, 1261, 1274, 1281, 1283, 1292, 1297, 1309, 1310, 1319, 1324, 1327, 1333, 1336, 1346, 1347, 1351, 1373, 1375, 1385, 1398, 1405, 1420, 1446, 1479, 1482, 1487, 1489, 1490, 1492, 1493, 1498, 1503, 1505, 1507, 1510, 1513, 1523, 1527, 1543, 1730, 2958, 2966, 2973, 2998, 3006, 3014, 3018, 3023, 3024, 3045, 3055, 3058, 3061, 3066, 3068, 3075, 3075, 3080, 3080, 3086, 3095, 3108, 3120, 3124, 3125, 3143, 3145, 3162, 3164, 3209, 3569
Zero-point energy: 304.8 kcal/mol
Entropy at 298.15 K (vibrations below 60 cm^-1 counted as 60): 657.4 J/(mol K)
Rotational constants (GHz): 0.439, 0.113, 0.103

55
C19H31ClN2OS
C 4.789 0.261 -1.535
N 3.806 -0.643 -2.096
C 3.903 -0.617 -3.544
C 2.590 -1.007 -1.396
S 2.920 -1.086 0.398
C 2.495 0.705 0.600
C 1.904 1.236 -0.728
C 1.383 0.004 -1.438
N 0.266 -0.536 -0.642
C -0.924 0.113 -0.518
O -1.221 1.100 -1.176
C -1.872 -0.477 0.502
C -3.240 -0.871 -0.106
C -4.305 -0.482 0.952
C -3.500 -0.093 2.189
C -4.142 0.835 3.204
C -3.121 1.195 4.285
C -1.843 1.790 3.692
C -1.214 0.870 2.643
C -2.247 0.532 1.586
C 0.960 -0.086 -2.899
C 0.983 -1.616 -3.150
C 1.894 -2.221 -2.044
Cl 2.979 -3.519 -2.599
H 4.849 0.159 -0.458
H 4.611 1.315 -1.791
H 5.762 -0.009 -1.948
H 4.922 -0.893 -3.818
H 3.708 0.379 -3.964
H 3.241 -1.330 -4.014
H 3.389 1.251 0.892
H 1.771 0.770 1.409
H 2.669 1.729 -1.324
H 1.103 1.948 -0.538
H 0.514 -1.178 0.096
H -1.411 -1.348 0.980
H -3.268 -1.933 -0.344
H -3.393 -0.318 -1.031
H -5.013 -1.287 1.145
H -4.877 0.381 0.608
H -3.189 -1.009 2.710
H -5.024 0.376 3.654
H -4.476 1.744 2.694
H -2.866 0.291 4.846
H -3.557 1.896 4.999
H -1.126 2.000 4.487
H -2.081 2.747 3.219
H -0.341 1.352 2.196
H -0.867 -0.054 3.120
H -2.545 1.455 1.073
H -0.023 0.347 -3.056
H 1.670 0.435 -3.535
H 1.341 -1.870 -4.144
H -0.016 -2.036 -3.050
H 1.280 -2.700 -1.290

### CN(C)[C@@]12SCC[C@@]1(NC(=O)[C@H]1CC[C@@H]3CCCC[C@H]31)CC[C@H]2Cl, C19H31ClN2OS

Vibrational wavenumbers, cm⁻¹: 22, 35, 39, 79, 81, 98, 109, 119, 130, 150, 166, 184, 203, 209, 227, 255, 272, 279, 302, 327, 334, 335, 339, 351, 360, 387, 396, 423, 429, 448, 471, 475, 502, 504, 524, 569, 591, 609, 633, 642, 673, 694, 727, 788, 802, 805, 810, 839, 845, 857, 877, 882, 890, 903, 919, 929, 958, 960, 964, 977, 980, 993, 1009, 1020, 1022, 1036, 1065, 1069, 1076, 1079, 1094, 1106, 1111, 1122, 1126, 1139, 1140, 1152, 1159, 1177, 1180, 1195, 1210, 1216, 1225, 1231, 1239, 1250, 1261, 1267, 1282, 1291, 1294, 1297, 1303, 1309, 1310, 1324, 1328, 1329, 1339, 1345, 1354, 1355, 1374, 1379, 1386, 1395, 1408, 1411, 1444, 1475, 1480, 1485, 1489, 1491, 1492, 1493, 1499, 1501, 1504, 1506, 1510, 1513, 1517, 1525, 1540, 1726, 2962, 2981, 2992, 3004, 3013, 3016, 3017, 3023, 3032, 3048, 3061, 3068, 3069, 3073, 3074, 3079, 3082, 3088, 3089, 3095, 3103, 3104, 3121, 3125, 3134, 3152, 3159, 3163, 3189, 3190, 3570
Zero-point energy: 305.3 kcal/mol
Entropy at 298.15 K (vibrations below 60 cm^-1 counted as 60): 652.2 J/(mol K)
Rotational constants (GHz): 0.388, 0.134, 0.115

55
C19H31ClN2OS
C -1.459 -1.586 4.320
N -2.215 -1.624 3.078
C -3.631 -1.632 3.458
C -1.937 -0.665 2.008
S -2.682 0.996 2.280
C -1.144 1.664 3.058
C -0.008 0.625 2.935
C -0.430 -0.302 1.802
N -0.344 0.517 0.575
C 0.838 0.956 0.061
O 1.927 0.593 0.483
C 0.688 1.880 -1.135
C 1.823 2.934 -1.189
C 2.623 2.648 -2.475
C 2.336 1.181 -2.756
C 2.641 0.640 -4.141
C 2.144 -0.802 -4.254
C 0.661 -0.923 -3.904
C 0.350 -0.352 -2.519
C 0.844 1.083 -2.452
C 0.181 -1.663 1.467
C -0.913 -2.318 0.584
C -2.154 -1.402 0.661
Cl -3.646 -2.349 0.410
H -1.842 -2.392 4.943
H -0.402 -1.770 4.165
H -1.592 -0.649 4.879
H -4.274 -1.474 2.602
H -3.866 -2.604 3.891
H -3.846 -0.850 4.195
H -0.897 2.585 2.533
H -1.357 1.908 4.095
H 0.930 1.109 2.672
H 0.140 0.109 3.874
H -1.165 1.057 0.347
H -0.298 2.348 -1.093
H 1.423 3.947 -1.171
H 2.463 2.807 -0.318
H 2.248 3.253 -3.305
H 3.684 2.867 -2.359
H 2.863 0.575 -2.010
H 3.711 0.691 -4.353
H 2.136 1.263 -4.887
H 2.723 -1.430 -3.570
H 2.320 -1.185 -5.260
H 0.349 -1.967 -3.958
H 0.073 -0.379 -4.650
H 0.862 -0.947 -1.755
H -0.721 -0.417 -2.314
H 0.321 1.657 -3.229
H 1.130 -1.544 0.956
H 0.347 -2.250 2.366
H -1.179 -3.301 0.964
H -0.601 -2.425 -0.453
H -2.172 -0.690 -0.154

### CN(C)[C@@]12SCCCC[C@@H]1NC[C@@H]2[Si](C)(C)C, C13H28N2SSi

Vibrational wavenumbers, cm⁻¹: 50, 67, 100, 111, 127, 128, 144, 154, 163, 178, 186, 193, 204, 214, 221, 230, 247, 252, 257, 276, 287, 318, 331, 365, 376, 412, 438, 458, 494, 534, 555, 586, 631, 668, 682, 684, 694, 702, 745, 764, 775, 804, 812, 860, 862, 864, 886, 893, 907, 932, 964, 978, 992, 1028, 1036, 1042, 1064, 1071, 1090, 1114, 1121, 1137, 1153, 1178, 1187, 1215, 1221, 1253, 1256, 1266, 1282, 1287, 1290, 1294, 1296, 1302, 1336, 1350, 1354, 1372, 1384, 1397, 1413, 1440, 1448, 1456, 1461, 1463, 1466, 1472, 1472, 1479, 1481, 1482, 1491, 1494, 1500, 1504, 1515, 1518, 1525, 2953, 2962, 3004, 3016, 3022, 3026, 3027, 3030, 3038, 3039, 3050, 3053, 3062, 3078, 3082, 3085, 3088, 3093, 3100, 3101, 3104, 3109, 3114, 3128, 3130, 3131, 3141, 3461
Zero-point energy: 250.8 kcal/mol
Entropy at 298.15 K (vibrations below 60 cm^-1 counted as 60): 600.1 J/(mol K)
Rotational constants (GHz): 0.605, 0.308, 0.298

45
C13H28N2SSi
C 0.267 0.779 2.772
N -0.273 -0.153 1.793
C 0.321 -1.465 1.999
C -0.216 0.298 0.400
S -1.269 -0.806 -0.629
C -2.705 -1.094 0.434
C -3.692 0.054 0.565
C -3.107 1.354 1.112
C -2.184 2.068 0.118
C -0.694 1.773 0.212
N -0.022 2.254 -0.986
C 1.337 1.739 -0.859
C 1.225 0.322 -0.221
Si 1.889 -0.966 -1.447
C 1.780 -2.746 -0.889
C 3.711 -0.548 -1.598
C 1.109 -0.786 -3.140
H -0.364 1.658 2.879
H 1.291 1.109 2.544
H 0.290 0.273 3.735
H 1.417 -1.456 1.919
H -0.064 -2.167 1.264
H 0.059 -1.817 2.996
H -3.192 -1.958 -0.019
H -2.331 -1.389 1.413
H -4.497 -0.283 1.223
H -4.143 0.256 -0.410
H -3.940 2.018 1.345
H -2.588 1.157 2.053
H -2.287 3.148 0.227
H -2.515 1.831 -0.896
H -0.272 2.351 1.037
H -0.466 1.807 -1.785
H 1.830 1.751 -1.830
H 1.897 2.408 -0.204
H 1.924 0.260 0.622
H 2.273 -2.900 0.072
H 2.285 -3.378 -1.623
H 0.748 -3.082 -0.805
H 4.214 -0.629 -0.632
H 3.876 0.462 -1.975
H 4.202 -1.241 -2.284
H 1.154 0.243 -3.501
H 0.067 -1.102 -3.147
H 1.655 -1.405 -3.855